# Geometry, computed (isolated molecules, Å, at the energy minimum)

45
C15H23N3O4
C -2.2718 0.1644 -2.2636
O -1.4471 2.3286 -1.6252
C 2.2181 -2.8672 1.1648
H 0.0965 3.2500 0.1574
N 4.0960 -3.0413 2.4012
H 1.3502 2.3865 -1.3482
H 0.1456 3.9245 2.5396
H 4.7144 -4.8737 1.5096
H -3.6630 -0.5886 -0.1956
C 0.3416 2.8890 2.2639
H -1.5712 0.0618 -3.0856
N 0.3335 -1.4263 0.8727
H 2.5682 -4.6440 0.1088
H 0.8028 -0.8049 1.5107
C -3.1324 0.0688 0.4980
H 1.5611 -0.0012 -1.0179
N 2.8918 -4.0080 0.8178
H 1.4197 2.7403 2.2227
C 0.6576 0.3647 -1.5051
H 1.5941 1.6908 -2.9412
H -2.3197 -1.6287 1.5333
H -0.2665 3.4341 -2.8052
H -1.3696 2.7027 0.9593
C -0.4520 0.4608 -0.4628
H -2.5309 -0.8372 -1.9340
H -3.8465 0.3997 1.2482
O 0.0564 1.2244 0.6392
O 0.5507 -3.2866 -0.4246
H 0.3892 -0.3604 -2.2754
H -1.6035 -0.0832 1.9966
H -1.0742 -1.6147 -0.5837
C -0.2903 2.5819 0.9269
C 0.9657 -2.5484 0.4635
H 2.7992 -1.3689 2.6832
H -0.0669 2.2428 3.0400
C -1.9729 -0.6673 1.1530
C -1.7182 1.0369 -1.1345
O -2.7211 1.2570 -0.1703
C 0.8960 1.7476 -2.1049
C -0.4021 2.3756 -2.5953
H -0.7303 1.8957 -3.5214
H -3.1702 0.6607 -2.6258
C 4.0041 -4.0690 1.5816
C -0.8154 -0.8852 0.1812
C 2.9829 -2.2845 2.1470

Structure: CCO[C@]12CCCO[C@]1(C)OCC[C@@H]2NC(=O)c1cnc[nH]1